# Tautomers, calculated (gas phase, 298.15 K, machine-learned potential, ±2 kJ/mol)

tautomer A	tautomer B	ΔH (A to B) (kJ/mol)	ΔG (A to B) (kJ/mol)	B at equilibrium (%)
CC(=O)Nc1csc(Br)n1	CC(O)=Nc1csc(Br)n1	31	34	<1
CC(=O)Nc1csc(Br)n1	C=C(O)Nc1csc(Br)n1	107	109	<1
CC(=O)Nc1csc(C(C)(C)C)n1	C=C(O)Nc1csc(C(C)(C)C)n1	104	107	<1
CC(=O)Nc1csc(C(C)(C)C)n1	CC(O)=Nc1csc(C(C)(C)C)n1	26	29	<1
CC(=O)Nc1csc(C(F)(F)F)n1	C=C(O)Nc1csc(C(F)(F)F)n1	104	106	<1
CC(=O)Nc1csc(C(F)(F)F)n1	CC(O)=Nc1csc(C(F)(F)F)n1	29	32	<1
CC(=O)Nc1csc(C=O)n1	CC(O)=Nc1csc(C=O)n1	32	35	<1
CC(=O)Nc1csc(C=O)n1	C=C(O)Nc1csc(C=O)n1	107	109	<1
CC(=O)Nc1csc(Cc2ccccc2)n1	CC(O)=Nc1csc(Cc2ccccc2)n1	29	33	<1
CC(=O)Nc1csc(Cc2ccccc2)n1	CC(O)=NC1=CSC(=Cc2ccccc2)N1	125	127	<1
CC(=O)Nc1csc(Cc2ccccc2)n1	C=C(O)NC1=CSC(=Cc2ccccc2)N1	188	189	<1
CC(=O)Nc1csc(Cc2ccccc2)n1	C=C(O)Nc1csc(Cc2ccccc2)n1	104	108	<1
CC(=O)Nc1csc(NC(C)=O)n1	CC(=O)Nc1nc(N=C(C)O)cs1	31	34	<1
CC(=O)Nc1csc(NC(C)=O)n1	C=C(O)N=c1[nH]c(N=C(C)O)cs1	177	182	<1
CC(=O)Nc1csc(NC(C)=O)n1	C=C(O)Nc1csc(=NC(C)=O)[nH]1	145	148	<1
CC(=O)Nc1csc(NC(C)=O)n1	C=C(O)N=c1[nH]c(NC(C)=O)cs1	136	138	<1